**Acidities, computed (isolated molecules, 298.15 K, from a machine-learned potential, ±0.5 kcal/mol)**

CC(C)CC(C)O

{"ion_formed": "CC(C)CC(C)[O-]", "atom": "O", "deprotonation_enthalpy_kcal_per_mol": 373.3}

CC(C)CC(C)OS(=O)(=O)O

{"ion_formed": "CC(C)CC(C)OS(=O)(=O)[O-]", "atom": "O", "deprotonation_enthalpy_kcal_per_mol": 311.7}

CC(C)CC(C)S(C)(=O)=O

{"ion_formed": "[CH2-]S(=O)(=O)C(C)CC(C)C", "atom": "C", "deprotonation_enthalpy_kcal_per_mol": 365.1}
{"ion_formed": "C[C-](CC(C)C)S(C)(=O)=O", "atom": "C", "deprotonation_enthalpy_kcal_per_mol": 368.4}